Bonds broken and formed, computed (gas phase, 298.15 K, bond dissociation enthalpies in kJ/mol, from a machine-learned potential, ±2 kJ/mol)

O=[N+]([O-])C[N+](=O)[O-] + N -> N[N+](=O)[O-] + C[N+](=O)[O-]: ΔH 8.3 kJ/mol
  broken: N-C in O=[N+]([O-])C[N+](=O)[O-] 197.8, N-H in N 448.6
  formed: N-N in N[N+](=O)[O-] 215.4, C-H in C[N+](=O)[O-] 422.7

c1nsc2c1CC2 + ClCl -> ClC1Cc2sncc21 + Cl: ΔH -121.6 kJ/mol
  broken: C-H in c1nsc2c1CC2 401.4, Cl-Cl in ClCl 242.0
  formed: C-Cl in ClC1Cc2sncc21 333.9, H-Cl in Cl 431.1